Calculated conformers (isolated molecules, atoms numbered as in the SMILES, hydrogens last, machine-learned potential, ±0.004 eV)

C[S@](=O)C[C@H](O)[C@H](O)C=O

| conformer | shape | ΔE (eV) |
| --- | --- | --- |
| 1 | C1-S2-C4-C5 165°; S2-C4-C5-O6 -71°; C4-C5-O6-H17 48°; C4-C5-C7-O8 -57°; C5-C7-O8-H19 -123°; hydrogen bond O6-H···O3 1.91 Å; hydrogen bond O8-H···O10 2.01 Å | 0.000 |
| 2 | C1-S2-C4-C5 -176°; S2-C4-C5-O6 72°; C4-C5-O6-H17 178°; C4-C5-C7-O8 -49°; C5-C7-O8-H19 83°; hydrogen bond O6-H···O10 2.07 Å; hydrogen bond O8-H···O3 1.87 Å | 0.012 |
| 3 | C1-S2-C4-C5 175°; S2-C4-C5-O6 65°; C4-C5-O6-H17 -100°; C4-C5-C7-O8 82°; C5-C7-O8-H19 -77°; hydrogen bond O6-H···O8 2.10 Å; hydrogen bond O8-H···O3 1.79 Å | 0.050 |
| 4 | C1-S2-C4-C5 94°; S2-C4-C5-O6 60°; C4-C5-O6-H17 -55°; C4-C5-C7-O8 -50°; C5-C7-O8-H19 -123°; hydrogen bond O6-H···O3 1.87 Å; hydrogen bond O8-H···O10 2.00 Å | 0.053 |
| 5 | C1-S2-C4-C5 48°; S2-C4-C5-O6 -179°; C4-C5-O6-H17 -179°; C4-C5-C7-O8 -71°; C5-C7-O8-H19 72°; hydrogen bond O6-H···O10 1.93 Å; hydrogen bond O8-H···O3 1.70 Å | 0.062 |

C[S@](=O)C[C@H](O)[C@@H](O)C=O

| conformer | shape | ΔE (eV) |
| --- | --- | --- |
| 1 | C1-S2-C4-C5 164°; S2-C4-C5-O6 -72°; C4-C5-O6-H17 51°; C4-C5-C7-O8 -63°; C5-C7-O8-H19 127°; hydrogen bond O6-H···O3 1.91 Å; hydrogen bond O8-H···O10 2.03 Å | 0.000 |
| 2 | C1-S2-C4-C5 162°; S2-C4-C5-O6 -72°; C4-C5-O6-H17 49°; C4-C5-C7-O8 47°; C5-C7-O8-H19 118°; hydrogen bond O6-H···O3 1.90 Å; hydrogen bond O8-H···O10 2.04 Å | 0.051 |
| 3 | C1-S2-C4-C5 162°; S2-C4-C5-O6 -73°; C4-C5-O6-H17 52°; C4-C5-C7-O8 170°; C5-C7-O8-H19 -40°; hydrogen bond O6-H···O3 1.89 Å; hydrogen bond O8-H···O6 2.08 Å | 0.060 |
| 4 | C1-S2-C4-C5 164°; S2-C4-C5-O6 -70°; C4-C5-O6-H17 48°; C4-C5-C7-O8 67°; C5-C7-O8-H19 42°; hydrogen bond O6-H···O3 1.87 Å; hydrogen bond O8-H···O6 2.14 Å | 0.073 |

C[S@](=O)C[C@@H](O)[C@@H](O)C=O

| conformer | shape | ΔE (eV) |
| --- | --- | --- |
| 1 | C1-S2-C4-C5 75°; S2-C4-C5-O6 68°; C4-C5-O6-H17 -55°; C4-C5-C7-O8 58°; C5-C7-O8-H19 124°; hydrogen bond O6-H···O3 1.88 Å; hydrogen bond O8-H···O10 2.01 Å | 0.000 |
| 2 | C1-S2-C4-C5 164°; S2-C4-C5-O6 -67°; C4-C5-O6-H17 42°; C4-C5-C7-O8 52°; C5-C7-O8-H19 125°; hydrogen bond O6-H···O3 1.88 Å; hydrogen bond O8-H···O10 2.01 Å | 0.028 |
| 3 | C1-S2-C4-C5 76°; S2-C4-C5-O6 68°; C4-C5-O6-H17 -56°; C4-C5-C7-O8 -61°; C5-C7-O8-H19 -50°; hydrogen bond O6-H···O3 1.86 Å | 0.081 |
| 4 | C1-S2-C4-C5 162°; S2-C4-C5-O6 138°; C4-C5-O6-H17 -180°; C4-C5-C7-O8 47°; C5-C7-O8-H19 23°; hydrogen bond O6-H···O10 2.05 Å; hydrogen bond O8-H···O3 1.77 Å | 0.116 |

O=C=C(Cc1ccccc1)C[N+](=O)[O-]

| conformer | shape | ΔE (eV) |
| --- | --- | --- |
| 1 | C2-C3-C4-C5 -122°; C3-C4-C5-C6 -101°; C2-C3-C11-N12 -105°; C3-C11-N12-O13 -78° | 0.000 |
| 2 | C2-C3-C4-C5 121°; C3-C4-C5-C6 -61°; C2-C3-C11-N12 -88°; C3-C11-N12-O13 48° | 0.039 |